Conformers of O=CC[C@@H](CCO)C1CCC1, computed (gas phase, atoms numbered as in the SMILES, hydrogens last, from a machine-learned potential, ±0.4 kJ/mol)

conformer: shape | ΔE (kJ/mol)
- 1: O1-C2-C3-C4 25°; C2-C3-C4-C5 80°; C3-C4-C5-C6 -56°; C4-C5-C6-O7 72°; C5-C6-O7-H20 68° | 0.00
- 2: O1-C2-C3-C4 5°; C2-C3-C4-C5 -81°; C3-C4-C5-C6 55°; C4-C5-C6-O7 65°; C5-C6-O7-H20 -83°; hydrogen bond O7-H···O1 1.97 Å | 2.15
- 3: O1-C2-C3-C4 102°; C2-C3-C4-C5 -59°; C3-C4-C5-C6 -57°; C4-C5-C6-O7 -54°; C5-C6-O7-H20 -66° | 3.49
- 4: O1-C2-C3-C4 103°; C2-C3-C4-C5 -88°; C3-C4-C5-C6 55°; C4-C5-C6-O7 -83°; C5-C6-O7-H20 91°; hydrogen bond O7-H···O1 1.89 Å | 4.19
- 5: O1-C2-C3-C4 -1°; C2-C3-C4-C5 -58°; C3-C4-C5-C6 -53°; C4-C5-C6-O7 -172°; C5-C6-O7-H20 -58° | 5.24